## Bond dissociation enthalpies (computed, isolated molecules, 298.15 K, machine-learned potential, ±0.5 kcal/mol)

### NC(=O)c1ccnc(Br)c1

bond: radicals formed | bond dissociation enthalpy (kcal/mol)
C-N: [NH2] + O=[C]c1ccnc(Br)c1 | 99.9
C-C: N[C]=O + Brc1c[c]ccn1 | 98.9
C-Br: NC(=O)c1c[c]ncc1 + [Br] | 77.4
N-H: [NH]C(=O)c1ccnc(Br)c1 + [H] | 111.5
C-H: NC(=O)c1[c]cnc(Br)c1 + [H] | 112.7
C-H: NC(=O)c1c[c]nc(Br)c1 + [H] | 108.8
C-H: NC(=O)c1[c]c(Br)ncc1 + [H] | 112.4

### CC(=O)C(=O)CC(=O)c1ccc(C)cc1

C-C: [CH3] + Cc1ccc(C(=O)CC(=O)[C]=O)cc1 | 83.8
C-C: C[C]=O + Cc1ccc(C(=O)C[C]=O)cc1 | 75.5
C-C: CC(=O)[C]=O + [CH2]C(=O)c1ccc(C)cc1 | 78.7
C-C: [CH2]C(=O)C(C)=O + Cc1ccc([C]=O)cc1 | 76.9
C-C: CC(=O)C(=O)C[C]=O + Cc1cc[c]cc1 | 100.6
C-C: CC(=O)C(=O)CC(=O)c1cc[c]cc1 + [CH3] | 104.1
C-H: [CH2]C(=O)C(=O)CC(=O)c1ccc(C)cc1 + [H] | 95.7
C-H: CC(=O)C(=O)[CH]C(=O)c1ccc(C)cc1 + [H] | 93.9
C-H: CC(=O)C(=O)CC(=O)c1[c]cc(C)cc1 + [H] | 111.9
C-H: CC(=O)C(=O)CC(=O)c1c[c]c(C)cc1 + [H] | 112.7
C-H: [CH2]c1ccc(C(=O)CC(=O)C(C)=O)cc1 + [H] | 88.9

### CC(=O)Oc1ccc2cc(C(=O)O)oc2c1

C-C: [CH3] + O=[C]Oc1ccc2cc(C(=O)O)oc2c1 | 93.5
C-O: C[C]=O + [O]c1ccc2cc(C(=O)O)oc2c1 | 73.4
C-O: CC([O])=O + O=C(O)c1cc2cc[c]cc2o1 | 99.7
C-C: CC(=O)Oc1ccc2c[c]oc2c1 + O=[C]O | 111.9
C-O: CC(=O)Oc1ccc2cc([C]=O)oc2c1 + [OH] | 108.7
C-H: [CH2]C(=O)Oc1ccc2cc(C(=O)O)oc2c1 + [H] | 98.6
C-H: CC(=O)Oc1[c]cc2cc(C(=O)O)oc2c1 + [H] | 114.4
C-H: CC(=O)Oc1c[c]c2cc(C(=O)O)oc2c1 + [H] | 114.1
C-H: CC(=O)Oc1ccc2[c]c(C(=O)O)oc2c1 + [H] | 121.0
O-H: CC(=O)Oc1ccc2cc(C([O])=O)oc2c1 + [H] | 110.6
C-H: CC(=O)Oc1[c]c2oc(C(=O)O)cc2cc1 + [H] | 117.6

### CP(C)C=CCCl

C-P: [CH3] + C[P]C=CCCl | 70.5
C-P: C[P]C + [CH]=CCCl | 85.1
C-C: [CH]=CP(C)C + [CH2]Cl | 97.8
C-Cl: [CH2]C=CP(C)C + [Cl] | 69.0
C-H: [CH2]P(C)C=CCCl + [H] | 97.8
C-H: CP(C)[C]=CCCl + [H] | 102.0
C-H: CP(C)C=[C]CCl + [H] | 107.4
C-H: CP(C)C=C[CH]Cl + [H] | 82.6

### CCCOC(=O)CC(=O)O

C-C: [CH3] + [CH2]COC(=O)CC(=O)O | 90.7
C-C: [CH2]C + [CH2]OC(=O)CC(=O)O | 90.4
C-O: [CH2]CC + [O]C(=O)CC(=O)O | 92.1
C-O: CCC[O] + O=[C]CC(=O)O | 101.1
C-C: CCCO[C]=O + [CH2]C(=O)O | 87.2
C-C: [CH2]C(=O)OCCC + O=[C]O | 87.0
C-O: CCCOC(=O)C[C]=O + [OH] | 109.3
C-H: [CH2]CCOC(=O)CC(=O)O + [H] | 102.0
C-H: C[CH]COC(=O)CC(=O)O + [H] | 99.2
C-H: CC[CH]OC(=O)CC(=O)O + [H] | 98.8
C-H: CCCOC(=O)[CH]C(=O)O + [H] | 92.9
O-H: CCCOC(=O)CC([O])=O + [H] | 110.6

### N#CCC1CO1

C-C: [C]#N + [CH2]C1CO1 | 117.2
C-C: [CH2]C#N + [CH]1CO1 | 88.3
C-H: N#C[CH]C1CO1 + [H] | 91.6
C-H: N#CC[C]1CO1 + [H] | 104.1
C-H: N#CCC1[CH]O1 + [H] | 104.5

### c1ccc(Cc2ccccc2)cc1

C-C: [c]1ccccc1 + [CH2]c1ccccc1 | 90.4
C-H: [c]1ccc(Cc2ccccc2)cc1 + [H] | 112.8
C-H: [c]1cccc(Cc2ccccc2)c1 + [H] | 112.4
C-H: [c]1ccccc1Cc1ccccc1 + [H] | 112.6
C-H: [CH](c1ccccc1)c1ccccc1 + [H] | 83.0